Calculated positions (Å) and forces (eV/Å, ±0.009), a distorted molecule. Atoms in the order of the SMILES, hydrogens last

C#CC[C@H]1C[C@@H]1/C=C\O

Energy above the relaxed shape: 0.269 eV

Positions:
C1 -0.239 2.846 1.041
C2 0.461 2.203 0.341
C3 1.249 1.331 -0.544
C4 0.426 0.074 -0.893
C5 1.159 -1.219 -1.165
C6 0.432 -1.015 0.150
C7 -0.805 -1.765 0.408
C8 -1.985 -1.196 0.765
O9 -2.171 0.121 0.995
H10 -0.815 3.448 1.695
H11 2.177 1.033 -0.112
H12 1.464 1.865 -1.481
H13 -0.448 0.246 -1.433
H14 2.287 -1.205 -1.082
H15 0.746 -1.916 -1.848
H16 1.006 -0.843 1.060
H17 -0.835 -2.838 0.270
H18 -2.931 -1.756 0.913
H19 -1.371 0.582 0.850

Forces:
C1 -1.500 1.509 1.673
C2 1.951 -1.770 -1.778
C3 -1.448 -0.052 -1.157
C4 2.217 0.064 1.162
C5 1.782 0.812 1.337
C6 -0.305 -0.069 -0.029
C7 -1.777 -0.236 0.063
C8 0.242 -0.737 -0.068
O9 -1.463 -0.620 0.219
H10 -0.114 0.039 0.023
H11 0.650 -0.103 0.474
H12 0.084 -0.022 0.310
H13 -1.341 0.203 -0.656
H14 -1.482 0.017 -0.346
H15 -0.286 -0.423 -0.482
H16 0.301 0.167 -0.399
H17 0.131 0.000 0.014
H18 0.948 0.316 -0.138
H19 1.410 0.906 -0.221